## Geometry and vibrations, computed (gas phase, Å, at the energy minimum)

### C#Cc1c(C(C)C)c(O)cc2c1ncn2C#C, C14H12N2O

Frequencies (harmonic, cm-1): 53, 63, 71, 97, 129, 141, 157, 206, 215, 230, 245, 266, 320, 320, 323, 358, 403, 417, 429, 446, 459, 469, 497, 542, 574, 607, 620, 633, 644, 654, 687, 712, 724, 788, 796, 825, 853, 865, 936, 938, 976, 983, 1043, 1124, 1145, 1168, 1202, 1214, 1244, 1264, 1291, 1330, 1353, 1362, 1399, 1400, 1416, 1422, 1476, 1494, 1504, 1506, 1511, 1528, 1542, 1646, 1660, 2165, 2217, 3038, 3040, 3073, 3108, 3110, 3137, 3141, 3181, 3259, 3462, 3469, 3838
Zero-point energy: 140.3 kcal/mol
Entropy at 298.15 K (vibrations below 60 cm^-1 counted as 60): 526.1 J/(mol K)
Rotational constants (GHz): 0.811, 0.354, 0.260

29
C#Cc1c(C(C)C)c(O)cc2c1ncn2C#C C14H12N2O
C -1.6386 2.9218 -1.7571
C -1.0989 2.0646 -1.1009
C -0.4558 1.0756 -0.2948
C -0.2361 -0.2306 -0.7551
C -0.6846 -0.6308 -2.1446
C -1.7666 -1.7115 -2.1182
C 0.4850 -1.0256 -3.0475
C 0.4074 -1.1511 0.1065
O 0.6051 -2.4161 -0.3765
C 0.8319 -0.8251 1.3864
C 0.5954 0.4768 1.7980
C -0.0313 1.4268 0.9969
N -0.1327 2.6431 1.6637
C 0.4105 2.4363 2.8214
N 0.8817 1.1371 2.9854
C 1.4820 0.6199 4.0740
C 2.0182 0.1454 5.0410
H -2.1105 3.6786 -2.3330
H -1.1350 0.2618 -2.5780
H -1.3833 -2.6457 -1.7147
H -2.1234 -1.8969 -3.1316
H -2.6157 -1.3947 -1.5131
H 1.2374 -0.2376 -3.0745
H 0.1245 -1.1833 -4.0643
H 0.9582 -1.9434 -2.7071
H 1.0479 -2.9359 0.2979
H 1.3214 -1.5498 2.0239
H 0.5175 3.1547 3.6165
H 2.4884 -0.2643 5.8993

### C=C[C@H](C[C@@H](C=C)C(C)C)Oc1ccccc1, C16H22O

Frequencies (harmonic, cm-1): 30, 34, 50, 58, 81, 87, 105, 132, 160, 195, 217, 223, 244, 260, 282, 308, 312, 371, 391, 419, 422, 445, 473, 513, 521, 602, 616, 651, 684, 696, 703, 764, 801, 832, 850, 863, 892, 899, 932, 936, 950, 970, 975, 976, 995, 997, 1011, 1021, 1025, 1027, 1047, 1066, 1096, 1103, 1121, 1148, 1166, 1170, 1192, 1196, 1199, 1242, 1275, 1285, 1307, 1313, 1324, 1330, 1349, 1357, 1358, 1375, 1386, 1396, 1407, 1423, 1450, 1462, 1490, 1491, 1495, 1500, 1511, 1522, 1532, 1636, 1650, 1689, 1693, 3002, 3018, 3028, 3029, 3031, 3035, 3098, 3103, 3104, 3119, 3125, 3127, 3138, 3151, 3166, 3182, 3189, 3202, 3210, 3221, 3230, 3246
Zero-point energy: 213.7 kcal/mol
Entropy at 298.15 K (vibrations below 60 cm^-1 counted as 60): 568.7 J/(mol K)
Rotational constants (GHz): 1.009, 0.209, 0.198

39
C=C[C@H](C[C@@H](C=C)C(C)C)Oc1ccccc1 C16H22O
C -0.4541 2.2693 -1.6371
C 0.2082 1.5407 -0.7421
C -0.3833 0.3890 0.0199
C 0.1416 -0.9540 -0.4776
C 1.6637 -1.1131 -0.3867
C 2.1275 -0.8172 1.0095
C 2.9872 0.1429 1.3476
C 2.1029 -2.5271 -0.8178
C 3.6204 -2.6659 -0.7682
C 1.6034 -2.8808 -2.2152
O -1.7966 0.3143 -0.1284
C -2.5732 1.1467 0.6219
C -3.9484 0.9255 0.5276
C -4.8293 1.7118 1.2523
C -4.3536 2.7258 2.0810
C -2.9861 2.9417 2.1680
C -2.0874 2.1627 1.4407
H 0.0314 3.0768 -2.1650
H -1.4965 2.0787 -1.8510
H 1.2490 1.7539 -0.5281
H -0.1395 0.4958 1.0812
H -0.1900 -1.0664 -1.5094
H -0.3398 -1.7398 0.1113
H 2.1397 -0.3995 -1.0683
H 1.7081 -1.4496 1.7887
H 3.4285 0.7880 0.5980
H 3.2793 0.3047 2.3754
H 1.6667 -3.2355 -0.1042
H 4.0873 -1.9606 -1.4595
H 3.9217 -3.6706 -1.0637
H 4.0158 -2.4681 0.2261
H 2.0159 -3.8390 -2.5305
H 0.5193 -2.9550 -2.2660
H 1.9264 -2.1264 -2.9362
H -4.3005 0.1312 -0.1151
H -5.8920 1.5304 1.1720
H -5.0410 3.3385 2.6457
H -2.6019 3.7301 2.8001
H -1.0307 2.3702 1.5030

### C=C[C@@H](C[C@@H](C=C)C(C)C)Oc1ccccc1, C16H22O

Frequencies (harmonic, cm-1): 16, 26, 42, 59, 69, 75, 88, 133, 151, 196, 215, 231, 238, 252, 298, 299, 328, 356, 394, 399, 419, 437, 473, 513, 528, 573, 607, 624, 678, 701, 708, 763, 797, 830, 838, 876, 897, 924, 929, 940, 945, 947, 974, 976, 994, 1007, 1014, 1016, 1020, 1024, 1041, 1054, 1092, 1105, 1124, 1162, 1168, 1170, 1194, 1200, 1214, 1256, 1273, 1282, 1310, 1318, 1326, 1329, 1336, 1357, 1364, 1376, 1386, 1399, 1410, 1425, 1463, 1464, 1478, 1490, 1493, 1506, 1514, 1516, 1531, 1636, 1650, 1688, 1692, 3023, 3031, 3034, 3039, 3042, 3048, 3092, 3105, 3109, 3110, 3112, 3131, 3138, 3140, 3157, 3182, 3189, 3202, 3210, 3230, 3232, 3236
Zero-point energy: 213.6 kcal/mol
Entropy at 298.15 K (vibrations below 60 cm^-1 counted as 60): 573.5 J/(mol K)
Rotational constants (GHz): 0.720, 0.260, 0.238

39
C=C[C@@H](C[C@@H](C=C)C(C)C)Oc1ccccc1 C16H22O
C -3.3876 -1.1543 0.3144
C -2.4192 -0.7672 -0.5123
C -1.0503 -0.3593 -0.0602
C -0.0118 -1.4126 -0.4171
C 1.3792 -1.0785 0.1350
C 1.3861 -1.2119 1.6289
C 1.5410 -0.1945 2.4759
C 2.4951 -1.9280 -0.5101
C 2.7562 -1.4987 -1.9498
C 2.2241 -3.4279 -0.4451
O -0.6301 0.8325 -0.7288
C -1.0985 2.0357 -0.2941
C -0.5800 3.1485 -0.9601
C -0.9730 4.4243 -0.5917
C -1.8862 4.6105 0.4450
C -2.3993 3.5011 1.0998
C -2.0166 2.2095 0.7380
H -4.3471 -1.4868 -0.0536
H -3.2409 -1.1518 1.3874
H -2.5758 -0.7664 -1.5856
H -1.0402 -0.1958 1.0211
H -0.3556 -2.3704 -0.0216
H 0.0163 -1.5003 -1.5053
H 1.5889 -0.0335 -0.1065
H 1.2421 -2.2113 2.0300
H 1.6745 0.8179 2.1159
H 1.5386 -0.3460 3.5460
H 3.4024 -1.7238 0.0658
H 1.8947 -1.6977 -2.5882
H 2.9781 -0.4331 -2.0090
H 3.6030 -2.0456 -2.3644
H 3.0852 -3.9829 -0.8166
H 1.3679 -3.6977 -1.0649
H 2.0257 -3.7668 0.5712
H 0.1298 2.9863 -1.7587
H -0.5641 5.2778 -1.1142
H -2.1918 5.6057 0.7328
H -3.1129 3.6287 1.9018
H -2.4480 1.3643 1.2490

### C[Si](C)(C)COC[N+](=O)[O-], C5H13NO3Si

Frequencies (harmonic, cm-1): 21, 39, 46, 101, 128, 136, 153, 158, 186, 198, 212, 239, 292, 312, 347, 525, 572, 620, 679, 681, 693, 705, 720, 726, 788, 827, 869, 883, 888, 896, 972, 1119, 1225, 1248, 1286, 1290, 1292, 1298, 1343, 1370, 1409, 1456, 1460, 1461, 1466, 1471, 1476, 1478, 1490, 1629, 2996, 3028, 3030, 3032, 3054, 3062, 3111, 3112, 3113, 3116, 3118, 3120, 3154
Zero-point energy: 115.7 kcal/mol
Entropy at 298.15 K (vibrations below 60 cm^-1 counted as 60): 489.0 J/(mol K)
Rotational constants (GHz): 2.222, 0.524, 0.500

23
C[Si](C)(C)COC[N+](=O)[O-] C5H13NO3Si
C -0.2186 -2.0229 -1.8415
Si -0.1436 -1.1866 -0.1747
C 1.0472 -2.0592 0.9629
C -1.8293 -1.0574 0.6023
C 0.4974 0.5671 -0.4764
O 0.5785 1.2423 0.7929
C 0.9074 2.5575 0.7006
N -0.2745 3.4346 0.2797
O -0.0060 4.6161 0.1345
O -1.3646 2.9202 0.1290
H -0.8864 -1.4898 -2.5196
H -0.5900 -3.0442 -1.7480
H 0.7662 -2.0708 -2.3082
H 2.0434 -2.1211 0.5226
H 1.1306 -1.5250 1.9097
H 0.7136 -3.0752 1.1780
H -2.2277 -2.0416 0.8521
H -1.7763 -0.4687 1.5184
H -2.5359 -0.5653 -0.0667
H -0.1847 1.1071 -1.1400
H 1.4899 0.5624 -0.9423
H 1.1886 2.9408 1.6772
H 1.6748 2.7798 -0.0425

### CN(C[S@](C)=O)C(=O)CC1CCC1, C9H17NO2S

Frequencies (harmonic, cm-1): 33, 47, 59, 79, 83, 114, 135, 168, 189, 222, 238, 256, 276, 328, 336, 377, 424, 434, 538, 584, 611, 650, 665, 709, 778, 791, 830, 885, 900, 917, 936, 956, 967, 971, 990, 1029, 1059, 1100, 1127, 1134, 1152, 1158, 1196, 1213, 1227, 1256, 1258, 1270, 1279, 1297, 1313, 1318, 1338, 1343, 1402, 1432, 1439, 1446, 1461, 1471, 1484, 1489, 1491, 1517, 1519, 1524, 1715, 3021, 3026, 3045, 3048, 3050, 3059, 3060, 3068, 3083, 3111, 3126, 3131, 3136, 3138, 3157, 3165, 3170
Zero-point energy: 160.9 kcal/mol
Entropy at 298.15 K (vibrations below 60 cm^-1 counted as 60): 514.9 J/(mol K)
Rotational constants (GHz): 1.836, 0.301, 0.286

30
CN(C[S@](C)=O)C(=O)CC1CCC1 C9H17NO2S
C 0.2826 2.5684 -0.2391
N -0.6794 1.5014 -0.4837
C -1.9884 1.8777 -0.9323
S -2.1092 2.1621 -2.7329
C -1.5419 0.5466 -3.2518
O -1.0285 3.1200 -3.0864
C -0.4687 0.1938 -0.1378
O -1.3262 -0.6591 -0.3158
C 0.8816 -0.1404 0.4633
C 0.9529 -1.5734 0.9338
C 0.1243 -2.0026 2.1627
C 1.3088 -2.8996 2.5850
C 2.2196 -2.0268 1.6933
H 0.0739 3.3767 -0.9321
H 1.2925 2.2215 -0.4325
H 0.2217 2.9333 0.7888
H -2.2816 2.8294 -0.4889
H -2.7068 1.1002 -0.6784
H -2.2135 -0.2200 -2.8717
H -1.5367 0.5617 -4.3384
H -0.5336 0.3980 -2.8716
H 1.0853 0.5371 1.2973
H 1.6561 0.0543 -0.2849
H 0.7459 -2.2500 0.1050
H 0.0033 -1.1659 2.8539
H -0.8437 -2.4610 1.9829
H 1.2060 -3.9032 2.1760
H 1.5477 -2.9694 3.6434
H 3.0132 -2.5118 1.1286
H 2.6428 -1.1987 2.2644

### C#CC[C@H](N)Cc1cccs1, C9H11NS

Frequencies (harmonic, cm-1): 34, 57, 73, 99, 149, 262, 264, 306, 324, 341, 393, 459, 496, 561, 578, 632, 643, 656, 696, 709, 762, 840, 849, 869, 896, 904, 918, 954, 1022, 1038, 1066, 1098, 1150, 1158, 1208, 1246, 1269, 1287, 1304, 1347, 1391, 1403, 1424, 1468, 1478, 1484, 1579, 1653, 2174, 2971, 3039, 3045, 3090, 3096, 3209, 3225, 3255, 3462, 3496, 3581
Zero-point energy: 112.1 kcal/mol
Entropy at 298.15 K (vibrations below 60 cm^-1 counted as 60): 441.6 J/(mol K)
Rotational constants (GHz): 2.616, 0.440, 0.423

22
C#CC[C@H](N)Cc1cccs1 C9H11NS
C 1.9947 3.7066 1.4099
C 1.5468 2.6101 1.6346
C 0.9873 1.2791 1.8579
C 0.5378 0.6187 0.5552
N -0.5151 1.4264 -0.0423
C -0.0102 -0.7780 0.8462
C -0.4387 -1.4968 -0.3930
C -1.7029 -1.6319 -0.8984
C -1.7383 -2.3244 -2.1412
C -0.4962 -2.7023 -2.5610
S 0.7142 -2.2195 -1.4493
H 2.3959 4.6732 1.2319
H 1.7351 0.6516 2.3454
H 0.1258 1.3570 2.5235
H 1.4174 0.5151 -0.0945
H -0.1653 2.3537 -0.2489
H -0.8166 1.0138 -0.9162
H 0.7498 -1.3559 1.3756
H -0.8754 -0.6764 1.5037
H -2.5747 -1.2453 -0.3917
H -2.6410 -2.5333 -2.6936
H -0.2301 -3.2415 -3.4539